Conformers of C=C[C@H]1C[C@H](O)CCC1=O, computed (gas phase, atoms numbered as in the SMILES, hydrogens last, from a machine-learned potential, ±0.4 kJ/mol)

conformer	shape	relative energy (kJ/mol)
1	C1-C2-C3-C4 110°; C4-C5-O6-H18 61°	0.0
2	C1-C2-C3-C4 6°; C4-C5-O6-H18 176°	1.8
3	C1-C2-C3-C4 -144°; C4-C5-O6-H18 -179°	6.9
4	C1-C2-C3-C4 3°; C4-C5-O6-H18 59°	7.5
5	C1-C2-C3-C4 110°; C4-C5-O6-H18 -65°	7.7